Computed reaction enthalpies from bond strengths (isolated molecules, 298.15 K, bond dissociation enthalpies in kcal/mol, machine-learned potential, ±0.5 kcal/mol)

N#Cc1cncc(CN)c1 + ClCl → Cl + N#Cc1cncc(C(N)Cl)c1: ΔH -32.6 kcal/mol
  broken: H-C in N#Cc1cncc(CN)c1 79.5, Cl-Cl in ClCl 57.8
  formed: H-Cl in Cl 103.0, C-Cl in N#Cc1cncc(C(N)Cl)c1 66.9

CC(C)c1cn[nH]n1 + C → CC(C)(C)c1cn[nH]n1 + [H][H]: ΔH 10.1 kcal/mol
  broken: C-H in CC(C)c1cn[nH]n1 87.3, C-H in C 104.7
  formed: C-C in CC(C)(C)c1cn[nH]n1 77.8, H-H in [H][H] 104.1